Bond dissociation enthalpy by substituent (computed, isolated molecules, 298.15 K, from a machine-learned potential, ±0.5 kcal/mol)

{"substituent": "methoxy", "molecule": "COC(=O)c1ncccc1OC", "product": "COC(=O)c1nc[c]cc1OC + [H]", "bond_dissociation_enthalpy_kcal_per_mol": 112.8}
{"substituent": "vinyl", "molecule": "C=Cc1cccnc1C(=O)OC", "product": "C=Cc1c[c]cnc1C(=O)OC + [H]", "bond_dissociation_enthalpy_kcal_per_mol": 113.2}
{"substituent": "ethynyl", "molecule": "C#Cc1cccnc1C(=O)OC", "product": "C#Cc1c[c]cnc1C(=O)OC + [H]", "bond_dissociation_enthalpy_kcal_per_mol": 113.5}
{"substituent": "trifluoromethyl", "molecule": "COC(=O)c1ncccc1C(F)(F)F", "product": "COC(=O)c1nc[c]cc1C(F)(F)F + [H]", "bond_dissociation_enthalpy_kcal_per_mol": 114.1}
{"substituent": "cyano", "molecule": "COC(=O)c1ncccc1C#N", "product": "COC(=O)c1nc[c]cc1C#N + [H]", "bond_dissociation_enthalpy_kcal_per_mol": 114.1}